**Calculated bonds broken and formed (isolated molecules, 298.15 K, bond dissociation enthalpies in kJ/mol, from a machine-learned potential, ±2 kJ/mol)**

CSc1ccncc1OC(C)=O + CCl (chloromethane) → C (methane) + CC(=O)Oc1cnccc1SCCl
Broken: H-C in CSc1ccncc1OC(C)=O 394.5, C-Cl in CCl (chloromethane) 349.7
Formed: H-C in C (methane) 438.0, C-Cl in CC(=O)Oc1cnccc1SCCl 318.0
ΔH = 744.2 - 756.0 = -11.8 kJ/mol